# Calculated geometry (isolated molecules, Å, at the energy minimum)

24
C7H11F2NO3
H 0.360 1.270 1.359
O 1.223 -0.291 -0.607
H 1.227 -2.470 1.000
H -2.092 1.248 -0.220
O 2.631 0.157 1.087
O -0.727 -0.904 1.617
H -3.445 -0.911 1.771
C -2.969 -0.914 0.792
C 0.397 1.290 -2.085
F -0.101 2.552 -2.206
H 1.845 1.687 -0.570
C -0.070 1.503 0.388
N -1.335 0.807 0.269
H -0.244 2.575 0.328
H -2.891 -1.948 0.464
C 2.146 -2.134 0.521
H -0.390 0.581 -2.338
F 1.393 1.160 -2.988
C -1.577 -0.354 0.939
H -3.587 -0.358 0.092
C 0.933 1.100 -0.685
H 2.214 -2.597 -0.461
H 2.999 -2.400 1.134
C 2.064 -0.649 0.399
SMILES: CC(=O)NC[C@@H](OC(C)=O)C(F)F

32
C13H14N2O3
H 1.063 -0.716 0.168
H 1.179 -2.608 4.737
H -2.039 -3.278 -1.139
H -1.904 1.079 -1.164
C -0.957 1.594 -1.244
H -2.451 -2.039 -2.317
N -0.290 -1.086 2.434
C 0.844 -2.811 3.723
H 2.284 1.280 -0.311
H 0.351 0.827 2.005
H -1.756 3.214 -2.410
C 0.897 -1.526 2.938
N 0.492 5.683 -3.356
C 0.097 -0.214 0.162
C -0.329 0.085 1.592
C -1.644 -2.673 -1.952
C -0.879 2.789 -1.945
H -1.339 0.494 1.593
O 0.565 -1.717 -1.961
H -1.284 -3.305 -2.755
H -1.085 -1.696 2.457
H -0.150 -3.252 3.756
C 0.347 3.449 -2.050
C 0.180 1.047 -0.653
H 1.541 -3.517 3.277
C 1.489 2.908 -1.457
H 2.435 3.422 -1.549
C 0.430 4.685 -2.773
O -0.897 -1.113 -0.360
C -0.523 -1.809 -1.461
C 1.400 1.710 -0.764
O 1.932 -0.903 2.776
SMILES: CC(=O)NC[C@@H](OC(C)=O)c1ccc(C#N)cc1

31
C12H14ClNO3
C 0.608 1.530 -0.622
C 1.438 0.930 3.026
H 2.220 1.480 3.542
C -2.855 -1.214 0.603
H 1.631 1.725 -0.933
C 1.663 1.059 1.540
C -2.343 0.493 -1.527
H -3.067 -1.882 1.425
H 0.194 0.342 -2.355
Cl -5.530 -0.894 0.426
H 1.535 -0.119 3.298
O 2.481 -0.181 -2.405
H -4.481 0.725 -1.654
C 3.085 -1.889 -0.819
H 3.924 -2.108 -1.470
N 0.584 1.469 0.820
O 0.984 -0.841 -0.859
H -2.150 1.149 -2.366
H -0.300 1.541 1.290
O 2.743 0.816 1.028
H 2.534 -2.795 -0.579
C -1.277 -0.115 -0.865
C -3.655 0.260 -1.136
H -0.027 2.348 -0.961
C -1.545 -0.970 0.202
C -3.898 -0.594 -0.069
H 0.465 1.294 3.346
C 0.129 0.227 -1.273
H 3.444 -1.443 0.108
C 2.194 -0.885 -1.473
H -0.726 -1.457 0.711
SMILES: CC(=O)NC[C@@H](OC(C)=O)c1ccc(Cl)cc1

31
C12H15NO3
H 2.026 0.756 -0.985
O 2.384 2.387 0.665
O 1.163 0.508 0.873
H 0.653 2.096 3.040
C 0.108 -1.854 -0.076
H -0.137 -1.525 0.923
C -0.221 -3.139 -0.496
C 1.644 1.687 2.846
H 1.635 -0.754 -2.890
H -1.805 0.286 -0.850
C 1.107 -1.420 -2.220
C 1.077 0.437 -0.553
C -1.756 1.633 0.677
H -3.493 0.318 0.562
H -0.733 -3.808 0.182
H -0.147 -4.566 -2.099
N -1.311 1.080 -0.484
H 1.046 -3.030 -3.634
C 0.774 -0.984 -0.938
H 2.399 2.352 3.251
C 0.108 -3.566 -1.777
H 1.710 0.702 3.300
C 1.799 1.601 1.362
C 0.776 -2.703 -2.640
H -3.788 1.948 1.194
O -1.140 2.501 1.273
H 0.239 2.410 -0.722
C -3.084 1.119 1.173
H -0.063 1.365 -2.120
C -0.014 1.399 -1.032
H -2.956 0.766 2.194
SMILES: CC(=O)NC[C@@H](OC(C)=O)c1ccccc1

28
C10H13NO4
H 2.294 0.793 2.662
C -2.057 -0.840 1.014
H 0.812 1.688 -1.440
C 0.135 1.576 -0.598
C 1.292 -2.109 -2.357
H 0.814 -2.939 -1.845
O 0.275 -0.103 -3.215
O -2.589 1.283 0.567
H -0.408 2.508 -0.450
O -0.183 -0.768 -1.115
C 2.093 0.598 0.503
C -3.355 0.871 1.618
H 3.778 0.376 1.774
H -4.038 1.599 2.013
H 1.517 -2.366 -3.386
H -1.579 -1.799 0.947
O 2.617 0.299 -0.556
H 2.212 -1.858 -1.830
H -1.411 0.738 -1.821
H 2.522 -0.836 2.004
C -3.074 -0.414 1.933
H 0.492 1.387 1.479
C -0.869 0.467 -0.914
C 2.704 0.224 1.831
H -3.531 -0.990 2.718
N 0.922 1.286 0.577
C 0.424 -0.894 -2.323
C -1.811 0.223 0.212
SMILES: CC(=O)NC[C@@H](OC(C)=O)c1ccco1

15
C5H6BrNO2
H 1.196 -1.159 -2.164
H -1.755 0.052 2.490
O -0.148 0.078 -0.389
H 2.261 0.206 -2.603
C -0.525 0.632 0.836
N -0.018 -2.547 2.063
C -0.638 -1.597 1.842
C -1.397 -0.378 1.557
H 0.345 0.940 1.407
C 1.016 0.565 -0.931
H -2.258 -0.623 0.938
H 0.520 0.256 -2.962
Br -1.560 2.260 0.554
O 1.684 1.394 -0.386
C 1.276 -0.078 -2.253
SMILES: CC(=O)O[C@@H](Br)CC#N